## Calculated heats of reaction (isolated molecules, 298.15 K, ±0.6 kcal/mol)

{"reaction": "CC(CCF)N(C)C + ClCl → CC(CCF)N(C)CCl + Cl", "heat_of_reaction_kcal_per_mol": -33.9, "delta_g_kcal_per_mol": -32.8}
{"reaction": "CC(CCF)N(C)C + C → CCC(C)N(C)C + CF", "heat_of_reaction_kcal_per_mol": 6.3, "delta_g_kcal_per_mol": 5.1}
{"reaction": "CC(CCF)[N+](=O)[O-] + 3 [H][H] → CC(N)CCF + 2 O", "heat_of_reaction_kcal_per_mol": -102.6, "delta_g_kcal_per_mol": -99.2}
{"reaction": "CC(CCF)[N+](=O)[O-] + C → CCC(C)[N+](=O)[O-] + CF", "heat_of_reaction_kcal_per_mol": 5.2, "delta_g_kcal_per_mol": 3.9}
{"reaction": "CC(CCS)C(C)(C)C + ClCl → CC(C(Cl)CS)C(C)(C)C + Cl", "heat_of_reaction_kcal_per_mol": -30.1, "delta_g_kcal_per_mol": -28.7}
{"reaction": "CC(CCS)C(C)(C)C + C → CC(C)C + CC(C)CCS", "heat_of_reaction_kcal_per_mol": 1.6, "delta_g_kcal_per_mol": -0.2}
{"reaction": "CC(CCS)C(F)(F)F + ClCl → CC(C(Cl)CS)C(F)(F)F + Cl", "heat_of_reaction_kcal_per_mol": -28.1, "delta_g_kcal_per_mol": -26.9}
{"reaction": "CC(CCS)C(F)(F)F + C → CC + FC(F)(F)CCCS", "heat_of_reaction_kcal_per_mol": 3.4, "delta_g_kcal_per_mol": 2.1}
{"reaction": "CC(CCS)C(N)=O + ClCl → CC(Cl)(CCS)C(N)=O + Cl", "heat_of_reaction_kcal_per_mol": -30.5, "delta_g_kcal_per_mol": -29.9}
{"reaction": "CC(CCS)C(N)=O + C → CC(C)CCS + NC=O", "heat_of_reaction_kcal_per_mol": 10.0, "delta_g_kcal_per_mol": 7.6}
{"reaction": "CC(CCS)N[N+](=O)[O-] + ClCl → CC(CC(S)Cl)N[N+](=O)[O-] + Cl", "heat_of_reaction_kcal_per_mol": -27.7, "delta_g_kcal_per_mol": -27.7}
{"reaction": "CC(CCS)N[N+](=O)[O-] + C → CC + O=[N+]([O-])NCCCS", "heat_of_reaction_kcal_per_mol": 5.0, "delta_g_kcal_per_mol": 3.8}